Geometry (calculated, isolated molecules, Å, at the energy minimum):

24
C12H10S2
C -0.1508 -0.7470 2.9781
C 0.2862 2.0428 -3.8462
H -2.0389 -2.3903 2.0923
H -0.8420 -1.0736 3.7459
H 1.8892 1.2002 -1.0445
C -1.6056 -1.1054 -1.0140
C 1.1526 1.3188 -1.8251
C -1.6433 -1.7655 1.3024
C -0.1649 -0.0144 0.5767
S -0.9804 1.0869 -3.2072
C 1.3613 2.0805 -3.0046
C -2.1172 -1.8992 0.0059
H 1.2736 -0.3817 4.4646
C -0.6273 -0.1485 -0.7356
H 2.2671 2.6248 -3.2214
H -2.8813 -2.6304 -0.2164
C 1.0640 -0.3695 3.4054
C -0.0778 0.7117 -1.7871
S 2.4044 0.1504 2.3975
H 0.5392 0.7745 0.7987
H -1.9610 -1.2319 -2.0280
H 0.1706 2.5245 -4.8019
C -0.6422 -0.8327 1.6016
H 3.3246 0.0750 3.3629
SMILES: S/C=C\c1cccc(-c2cccs2)c1

27
C12H14S
H 0.4408 3.2454 2.6284
H 1.0021 1.2271 -0.5521
C -1.2822 -0.3394 2.1214
C 0.3492 0.8013 0.1996
H 0.8133 -0.6029 -1.8999
C 0.6654 -2.6594 -1.2329
H -0.9719 1.4656 3.2426
H -1.8728 -2.0139 -1.5699
C -0.7495 0.9283 2.3299
H 0.4614 -2.7751 -3.4073
C 1.2267 3.6400 0.7325
H 1.5258 5.3287 2.2990
C -1.0020 -1.0321 0.9532
H 1.7434 -2.8031 -1.2478
C 0.5991 2.8638 1.6253
C 0.1366 -1.2035 -1.2892
H -0.6261 -3.9214 -2.6039
C -0.1395 -2.9533 -2.5170
H -1.9164 -0.7856 2.8749
C -0.1772 -0.4655 -0.0249
H -1.4196 -2.0191 0.8026
H 0.2466 -3.1874 -0.3768
S 1.8629 5.2447 1.0070
C 0.0700 1.5214 1.3680
C -1.0172 -1.7288 -2.1817
H 1.3866 3.3137 -0.2868
H -1.3556 -1.0895 -2.9941
SMILES: S/C=C/c1cccc(C2CCC2)c1